**Computed electron affinities of radicals (isolated molecules, 298.15 K, ±0.5 kcal/mol)**

radical: anion, electron affinity (kcal/mol)
[CH2]S(=O)(=O)c1ccc2cc(OC)oc2c1: [CH2-]S(=O)(=O)c1ccc2cc(OC)oc2c1, 52.7
COc1nccc([CH]C#N)n1: COc1nccc([CH-]C#N)n1, 64.7
[CH2]S(=O)(=O)c1ccnc(F)n1: [CH2-]S(=O)(=O)c1ccnc(F)n1, 66.8
[C]#CCC(C)N(C)C: [C-]#CCC(C)N(C)C, 67.8